Dissociation curves, computed (gas phase, molecules kept rigid in the shapes that they have in contact, zero with the same shapes far apart, machine-learned potential, ±0.4 kJ/mol):

**F[C@@H]1O[C@@H]1Cl and dimethylamine (CNC), C···N**

distance (Å)  interaction energy (kJ/mol)
2.82          -10
3.02          -21
3.22          -23
3.42          -22
3.62          -19
3.92          -15
4.22          -11
4.72          -7
5.22          -4
6.22          -2
7.22          -1
9.22          0

**O=S(=O)(O)CF and methane (C), H···C**

distance (Å)  interaction energy (kJ/mol)
1.87          -2
2.07          -10
2.27          -12
2.47          -11
2.67          -9
2.97          -6
3.27          -4
3.77          -2
4.27          -1
5.27          0
6.27          0
8.27          0

**cyanide ([C-]#N) and acetylene (C#C), N···H**

distance (Å)  interaction energy (kJ/mol)
1.58          -27
1.78          -43
1.98          -47
2.18          -45
2.38          -40
2.68          -33
2.98          -26
3.48          -18
3.98          -13
4.98          -7
5.98          -4
7.98          -2

**C/C(O)=C/O and formaldehyde (C=O), H···O**

distance (Å)  interaction energy (kJ/mol)
1.57          -10
1.77          -27
1.97          -31
2.17          -29
2.37          -25
2.67          -19
2.97          -14
3.47          -9
3.97          -6
4.97          -3
5.97          -2
7.97          -1

**C#C[C@@H](Cl)CO and toluene (Cc1ccccc1), Cl···C**

distance (Å)  interaction energy (kJ/mol)
3.47          -18
3.67          -30
3.87          -32
4.07          -31
4.27          -27
4.57          -22
4.87          -17
5.37          -11
5.87          -7
6.87          -3
7.87          -1
9.87          0

**O=CC[SiH3] and chlorobenzene (Clc1ccccc1), Si···C**

distance (Å)  interaction energy (kJ/mol)
3.45          -12
3.65          -18
3.85          -20
4.05          -19
4.25          -17
4.55          -13
4.85          -10
5.35          -6
5.85          -4
6.85          -2
7.85          -1
9.85          0